## Bond lengths and angles, computed (isolated molecules, atoms numbered as in the SMILES, hydrogens last)

### C=C[C@H](CC(N)=O)OC(C)=O

bond	length (Å)
C1=C2	1.331
C2-C3	1.497
C3-C4	1.530
C4-C5	1.517
C5-N6	1.356
C5=O7	1.217
C3-O8	1.449
O8-C9	1.341
C9-C10	1.497
C9=O11	1.210

angle	value (degrees)
C1-C2-C3	124.5
C2-C3-C4	115.1
C2-C3-O8	106.4
C4-C3-O8	110.2
C3-C4-C5	111.6
C4-C5-N6	113.6
C4-C5-O7	123.0
N6-C5-O7	123.4
C3-O8-C9	115.0
O8-C9-C10	111.4
O8-C9-O11	123.6
C10-C9-O11	125.1

### C=C[C@H](COC(F)(F)F)OC(C)=O

bond	length (Å)
C1=C2	1.330
C2-C3	1.496
C3-C4	1.507
C4-O5	1.433
O5-C6	1.336
C6-F7	1.339
C6-F8	1.319
C6-F9	1.338
C3-O10	1.439
O10-C11	1.352
C11-C12	1.498
C11=O13	1.202

angle	value (degrees)
C1-C2-C3	122.9
C2-C3-C4	111.1
C2-C3-O10	109.8
C4-C3-O10	106.0
C3-C4-O5	107.3
C4-O5-C6	115.0
O5-C6-F7	112.5
O5-C6-F8	108.5
O5-C6-F9	112.6
F7-C6-F8	108.4
F7-C6-F9	106.4
F8-C6-F9	108.3
C3-O10-C11	115.7
O10-C11-C12	110.5

### C=C[C@H](Cc1ccc(Cl)cc1)OC(C)=O

bond	length (Å)
C1=C2	1.330
C2-C3	1.492
C3-C4	1.532
C4-C5	1.502
C5:C6	1.392
C6:C7	1.391
C7:C8	1.387
C8-Cl9	1.733
C8:C10	1.389
C10:C11	1.389
C3-O12	1.445
O12-C13	1.347
C13-C14	1.499
C13=O15	1.205
C11:C5	1.396

angle	value (degrees)
C1-C2-C3	123.3
C2-C3-C4	112.6
C2-C3-O12	106.4
C4-C3-O12	109.2
C3-C4-C5	111.1
C4-C5-C6	121.7
C4-C5-C11	119.6
C6-C5-C11	118.6
C5-C6-C7	121.1
C6-C7-C8	119.1
C7-C8-Cl9	119.5
C7-C8-C10	121.1
Cl9-C8-C10	119.4
C8-C10-C11	119.0